Bond lengths and angles, computed (isolated molecules, atoms numbered as in the SMILES, hydrogens last):

C[Si](C)(C)[C@H]1N[C@H]1c1ccco1:

bond	length (Å)
C1-Si2	1.867
Si2-C3	1.862
Si2-C4	1.869
Si2-C5	1.876
C5-N6	1.493
N6-C7	1.462
C7-C8	1.470
C8:C9	1.355
C9:C10	1.432
C10:C11	1.355
C11:O12	1.361
C7-C5	1.493
O12:C8	1.365
C1-H13	1.091
C1-H14	1.091
C1-H15	1.091
C3-H16	1.090
C3-H17	1.092
C3-H18	1.090
C4-H19	1.091
C4-H20	1.091
C4-H21	1.091
C5-H22	1.088
N6-H23	1.013
C7-H24	1.084
C9-H25	1.075
C10-H26	1.075
C11-H27	1.074

angle	value (degrees)
C1-Si2-C3	110.5
C1-Si2-C4	110.2
C1-Si2-C5	107.7
C3-Si2-C4	109.8
C3-Si2-C5	112.0
C4-Si2-C5	106.5
Si2-C5-N6	118.2
Si2-C5-C7	125.9
N6-C5-C7	58.6
C5-N6-C7	60.7
N6-C7-C8	115.3
N6-C7-C5	60.7
C8-C7-C5	121.9
C7-C8-C9	133.0

Cc1ccc([C@H]2N[C@@H]2C(N)=O)cc1:

bond	length (Å)
C1-C2	1.503
C2:C3	1.394
C3:C4	1.389
C4:C5	1.393
C5-C6	1.484
C6-N7	1.457
N7-C8	1.459
C8-C9	1.493
C9-N10	1.354
C9=O11	1.218
C5:C12	1.393
C12:C13	1.390
C13:C2	1.395
C8-C6	1.497
C1-H14	1.089
C1-H15	1.088
C1-H16	1.091
C3-H17	1.083
C4-H18	1.083
C6-H19	1.084
N7-H20	1.018
C8-H21	1.083
N10-H22	1.003
N10-H23	1.001
C12-H24	1.081
C13-H25	1.083

angle	value (degrees)
C1-C2-C3	120.9
C1-C2-C13	120.9
C3-C2-C13	118.1
C2-C3-C4	120.9
C3-C4-C5	120.6
C4-C5-C6	119.7
C4-C5-C12	118.9
C6-C5-C12	121.4
C5-C6-N7	118.0
C5-C6-C8	120.6
N7-C6-C8	59.2
C6-N7-C8	61.7
N7-C8-C9	116.2
N7-C8-C6	59.1